# Computed reaction thermochemistry (isolated molecules, 298.15 K, ±0.6 kcal/mol)

{"reaction": "acetic acid (CC(=O)O) + NCC(F)F → CC(=O)NCC(F)F + water (O)", "type": "reverse of the hydrolysis of the C(=O)-N bond", "heat_of_reaction_kcal_per_mol": -4.8, "delta_g_kcal_per_mol": -4.1}
{"reaction": "ethane (CC) + O=CNCC(F)F → CC(=O)NCC(F)F + methane (C)", "type": "reverse of the exchange of groups with methane", "heat_of_reaction_kcal_per_mol": -9.2, "delta_g_kcal_per_mol": -9.1}
{"reaction": "CC(=O)NCC(F)(F)Cl + hydrogen chloride (Cl) → CC(=O)NCC(F)F + chlorine (ClCl)", "type": "reverse of the chlorination of a saturated carbon", "heat_of_reaction_kcal_per_mol": 28.9, "delta_g_kcal_per_mol": 28.0}
{"reaction": "CC(=O)NC(Cl)C(F)F + hydrogen chloride (Cl) → CC(=O)NCC(F)F + chlorine (ClCl)", "type": "reverse of the chlorination of a saturated carbon", "heat_of_reaction_kcal_per_mol": 25.3, "delta_g_kcal_per_mol": 24.2}
{"reaction": "CC(C)(Cl)C=CC(F)(F)F + hydrogen chloride (Cl) → CC(C)C=CC(F)(F)F + chlorine (ClCl)", "type": "reverse of the chlorination of a saturated carbon", "heat_of_reaction_kcal_per_mol": 31.2, "delta_g_kcal_per_mol": 30.0}
{"reaction": "CC(C)C(O)CC(F)(F)F → CC(C)C=CC(F)(F)F + water (O)", "type": "reverse of the addition of water to the C=C bond", "heat_of_reaction_kcal_per_mol": 12.1, "delta_g_kcal_per_mol": 0.2}
{"reaction": "CC(C)C1CC=CCC1C(F)(F)F → CC(C)C=CC(F)(F)F + 1,3-butadiene (C=CC=C)", "type": "reverse of the Diels-Alder reaction with 1,3-butadiene", "heat_of_reaction_kcal_per_mol": 38.2, "delta_g_kcal_per_mol": 22.4}
{"reaction": "CC(C)C(Br)C(Br)C(F)(F)F → CC(C)C=CC(F)(F)F + bromine (BrBr)", "type": "reverse of the addition of bromine to the C=C bond", "heat_of_reaction_kcal_per_mol": 21.8, "delta_g_kcal_per_mol": 9.3}
{"reaction": "NCC=NCCCl + hydrogen chloride (Cl) → CCN=CCN + chlorine (ClCl)", "type": "reverse of the chlorination of a saturated carbon", "heat_of_reaction_kcal_per_mol": 28.7, "delta_g_kcal_per_mol": 28.1}
{"reaction": "CCNCCN → CCN=CCN + hydrogen ([H][H])", "type": "reverse of the hydrogenation of the C=N bond", "heat_of_reaction_kcal_per_mol": 20.3, "delta_g_kcal_per_mol": 11.1}
{"reaction": "CCN=CC(N)Cl + hydrogen chloride (Cl) → CCN=CCN + chlorine (ClCl)", "type": "reverse of the chlorination of a saturated carbon", "heat_of_reaction_kcal_per_mol": 34.2, "delta_g_kcal_per_mol": 33.2}
{"reaction": "C=NCC + ethylamine (CCN) → CCN=CCN + methane (C)", "type": "reverse of the exchange of groups with methane", "heat_of_reaction_kcal_per_mol": -8.5, "delta_g_kcal_per_mol": -7.0}
{"reaction": "C=CCCC + O=CCl → C=CCCC(=O)Cl + methane (C)", "type": "reverse of the exchange of groups with methane", "heat_of_reaction_kcal_per_mol": -11.3, "delta_g_kcal_per_mol": -9.2}
{"reaction": "O=C(Cl)CCC1CC=CCC1 → C=CCCC(=O)Cl + 1,3-butadiene (C=CC=C)", "type": "reverse of the Diels-Alder reaction with 1,3-butadiene", "heat_of_reaction_kcal_per_mol": 39.7, "delta_g_kcal_per_mol": 24.6}
{"reaction": "CC(O)CCC(=O)Cl → C=CCCC(=O)Cl + water (O)", "type": "reverse of the addition of water to the C=C bond", "heat_of_reaction_kcal_per_mol": 13.2, "delta_g_kcal_per_mol": 2.2}
{"reaction": "C=CCCC(=O)O + hydrogen chloride (Cl) → C=CCCC(=O)Cl + water (O)", "type": "reverse of the hydrolysis of the acyl chloride", "heat_of_reaction_kcal_per_mol": 9.3, "delta_g_kcal_per_mol": 8.5}
{"reaction": "CC(Cl)COC(=O)NCO → C=CCOC(=O)NCO + hydrogen chloride (Cl)", "type": "reverse of the addition of hydrogen chloride to the C=C bond", "heat_of_reaction_kcal_per_mol": 17.8, "delta_g_kcal_per_mol": 6.4}
{"reaction": "CC(Br)COC(=O)NCO → C=CCOC(=O)NCO + hydrogen bromide (Br)", "type": "reverse of the addition of hydrogen bromide to the C=C bond", "heat_of_reaction_kcal_per_mol": 20.2, "delta_g_kcal_per_mol": 9.2}
{"reaction": "C=CCOC(=O)O + NCO → C=CCOC(=O)NCO + water (O)", "type": "reverse of the hydrolysis of the C(=O)-N bond", "heat_of_reaction_kcal_per_mol": -8.6, "delta_g_kcal_per_mol": -7.2}
{"reaction": "C=CC(Cl)OC(=O)NCO + hydrogen chloride (Cl) → C=CCOC(=O)NCO + chlorine (ClCl)", "type": "reverse of the chlorination of a saturated carbon", "heat_of_reaction_kcal_per_mol": 29.7, "delta_g_kcal_per_mol": 29.0}
{"reaction": "O=S(=O)(CCl)CNCCl + hydrogen chloride (Cl) → CS(=O)(=O)CNCCl + chlorine (ClCl)", "type": "reverse of the chlorination of a saturated carbon", "heat_of_reaction_kcal_per_mol": 23.2, "delta_g_kcal_per_mol": 22.5}
{"reaction": "CS(=O)(=O)C(Cl)NCCl + hydrogen chloride (Cl) → CS(=O)(=O)CNCCl + chlorine (ClCl)", "type": "reverse of the chlorination of a saturated carbon", "heat_of_reaction_kcal_per_mol": 26.6, "delta_g_kcal_per_mol": 25.8}
{"reaction": "CS(=O)(=O)CNCO + hydrogen chloride (Cl) → CS(=O)(=O)CNCCl + water (O)", "type": "reverse of the exchange of chlorine for hydroxyl", "heat_of_reaction_kcal_per_mol": -2.0, "delta_g_kcal_per_mol": -3.3}
{"reaction": "bromoethane (CCBr) + ethylcyclopropane (CCC1CC1) → CC(Br)CC1CC1 + methane (C)", "type": "reverse of the exchange of groups with methane", "heat_of_reaction_kcal_per_mol": -6.0, "delta_g_kcal_per_mol": -3.8}
{"reaction": "CC(Cl)CC1CC1 + hydrogen bromide (Br) → CC(Br)CC1CC1 + hydrogen chloride (Cl)", "type": "reverse of the exchange of bromine for chlorine", "heat_of_reaction_kcal_per_mol": -1.8, "delta_g_kcal_per_mol": -1.8}
{"reaction": "CC(Cl)(Br)CC1CC1 + hydrogen chloride (Cl) → CC(Br)CC1CC1 + chlorine (ClCl)", "type": "reverse of the chlorination of a saturated carbon", "heat_of_reaction_kcal_per_mol": 27.8, "delta_g_kcal_per_mol": 26.7}
{"reaction": "CCCCC(C)Br → CC(Br)CC1CC1 + hydrogen ([H][H])", "type": "reverse of the opening of the three-membered ring with hydrogen", "heat_of_reaction_kcal_per_mol": 35.9, "delta_g_kcal_per_mol": 28.4}
{"reaction": "NC(=O)CC#CC(Cl)C=O + hydrogen chloride (Cl) → NC(=O)CC#CCC=O + chlorine (ClCl)", "type": "reverse of the chlorination of a saturated carbon", "heat_of_reaction_kcal_per_mol": 23.8, "delta_g_kcal_per_mol": 23.3}
{"reaction": "ammonia (N) + O=CCC#CCC(=O)O → NC(=O)CC#CCC=O + water (O)", "type": "reverse of the hydrolysis of the C(=O)-N bond", "heat_of_reaction_kcal_per_mol": -5.5, "delta_g_kcal_per_mol": -5.7}
{"reaction": "formaldehyde (C=O) + CCC#CCC(N)=O → NC(=O)CC#CCC=O + methane (C)", "type": "reverse of the exchange of groups with methane", "heat_of_reaction_kcal_per_mol": -11.2, "delta_g_kcal_per_mol": -9.2}
{"reaction": "N#CC(O)CC#CCC(N)=O → NC(=O)CC#CCC=O + hydrogen cyanide (C#N)", "type": "reverse of the addition of hydrogen cyanide to the carbonyl group", "heat_of_reaction_kcal_per_mol": 14.1, "delta_g_kcal_per_mol": 2.9}
{"reaction": "FCC(=S)CCl + hydrogen chloride (Cl) → CC(=S)CF + chlorine (ClCl)", "type": "reverse of the chlorination of a saturated carbon", "heat_of_reaction_kcal_per_mol": 24.6, "delta_g_kcal_per_mol": 24.0}
{"reaction": "CC=S + CCF → CC(=S)CF + methane (C)", "type": "reverse of the exchange of groups with methane", "heat_of_reaction_kcal_per_mol": -4.8, "delta_g_kcal_per_mol": -3.2}
{"reaction": "CC(=S)C(F)Cl + hydrogen chloride (Cl) → CC(=S)CF + chlorine (ClCl)", "type": "reverse of the chlorination of a saturated carbon", "heat_of_reaction_kcal_per_mol": 29.3, "delta_g_kcal_per_mol": 28.6}
{"reaction": "C#CN(NCCl)C1(F)CC1 + hydrogen chloride (Cl) → C#CN(NC)C1(F)CC1 + chlorine (ClCl)", "type": "reverse of the chlorination of a saturated carbon", "heat_of_reaction_kcal_per_mol": 29.4, "delta_g_kcal_per_mol": 28.4}
{"reaction": "C=CN(NC)C1(F)CC1 → C#CN(NC)C1(F)CC1 + hydrogen ([H][H])", "type": "reverse of the hydrogenation of the C#C bond to C=C", "heat_of_reaction_kcal_per_mol": 48.5, "delta_g_kcal_per_mol": 38.9}
{"reaction": "C#CN(NC)C(C)(C)F → C#CN(NC)C1(F)CC1 + hydrogen ([H][H])", "type": "reverse of the opening of the three-membered ring with hydrogen", "heat_of_reaction_kcal_per_mol": 45.3, "delta_g_kcal_per_mol": 37.2}
{"reaction": "C#CN(NC)C(F)CC → C#CN(NC)C1(F)CC1 + hydrogen ([H][H])", "type": "reverse of the opening of the three-membered ring with hydrogen", "heat_of_reaction_kcal_per_mol": 40.3, "delta_g_kcal_per_mol": 32.5}
{"reaction": "ethane (CC) + CCN=C[SiH3] → CCCN=C[SiH3] + methane (C)", "type": "reverse of the exchange of groups with methane", "heat_of_reaction_kcal_per_mol": -2.6, "delta_g_kcal_per_mol": -1.9}
{"reaction": "CC(Cl)CN=C[SiH3] + hydrogen chloride (Cl) → CCCN=C[SiH3] + chlorine (ClCl)", "type": "reverse of the chlorination of a saturated carbon", "heat_of_reaction_kcal_per_mol": 31.7, "delta_g_kcal_per_mol": 30.8}
{"reaction": "CCC(Cl)N=C[SiH3] + hydrogen chloride (Cl) → CCCN=C[SiH3] + chlorine (ClCl)", "type": "reverse of the chlorination of a saturated carbon", "heat_of_reaction_kcal_per_mol": 33.6, "delta_g_kcal_per_mol": 32.6}
{"reaction": "CCCNC[SiH3] → CCCN=C[SiH3] + hydrogen ([H][H])", "type": "reverse of the hydrogenation of the C=N bond", "heat_of_reaction_kcal_per_mol": 22.7, "delta_g_kcal_per_mol": 13.8}
{"reaction": "CC(Cl)CN + hydrogen bromide (Br) → CC(Br)CN + hydrogen chloride (Cl)", "type": "reverse of the exchange of bromine for chlorine", "heat_of_reaction_kcal_per_mol": -1.8, "delta_g_kcal_per_mol": -1.8}
{"reaction": "C=CCN + hydrogen bromide (Br) → CC(Br)CN", "type": "reverse of the loss of hydrogen bromide", "heat_of_reaction_kcal_per_mol": -20.8, "delta_g_kcal_per_mol": -10.1}
{"reaction": "CC(N)CN + hydrogen bromide (Br) → CC(Br)CN + ammonia (N)", "type": "reverse of the exchange of bromine for amino", "heat_of_reaction_kcal_per_mol": -5.1, "delta_g_kcal_per_mol": -5.8}